Isomers of C14H13NOS2 (calculated, isolated molecules, 298.15 K, machine-learned potential, ±0.03 eV):

isomer,enthalpy above the lowest of these (eV)
Oc1c(S)cccc1/C=N/c1csc2c1CCC2,0.000
CC(=O)c1cccnc1Sc1cc2c(s1)CCC2,0.308